**Isomers of C11H19NO3, computed (isolated molecules, 298.15 K, ±0.2 kcal/mol)**

isomer: relative enthalpy (kcal/mol)
CC(=O)[C@@H]1CC[C@H](C(=O)O)C[C@@H]1N(C)C: 3.4
CC(=O)[C@@H]1CC[C@@H](C(=O)O)C[C@@H]1N(C)C: 3.3
CC(=O)[C@@H]1CC[C@H](C(=O)O)C[C@H]1N(C)C: 0.5
CC(=O)[C@@H]1CC[C@@H](C(=O)O)C[C@H]1N(C)C: 0.0